Enthalpies of isomers of C9H17N (computed, gas phase, 298.15 K, ±0.2 kcal/mol)

isomer	enthalpy above the lowest of these (kcal/mol)
C=C/C(CC(C)(C)C)=N/C	0.0
C=C/C(CC(C)(C)C)=N\C	0.8